## Conformers, computed (isolated molecules, atoms numbered as in the SMILES, hydrogens last, ±0.004 eV)

### CN1C[C@@](N)(B(O)O)[C@@H](C[C@@H](O)S)C[C@@H]1Br

conformer,shape,relative energy (eV)
1,C3-C4-N5-H22 171°; C3-C4-B6-O7 32°; C4-B6-O7-H24 -1°; C4-B6-O8-H25 179°; C4-C9-C10-C11 -78°; C1 on N2 equatorial; N5 on C4 equatorial; B6 on C4 axial; C10 on C9 equatorial; Br16 on C15 axial; hydrogen bond N5-H···O12 2.16 Å; hydrogen bond O7-H···N2 1.98 Å,0.000
2,C3-C4-N5-H22 -171°; C3-C4-B6-O7 81°; C4-B6-O7-H24 -173°; C4-B6-O8-H25 -7°; C4-C9-C10-C11 -66°; hydrogen bond N5-H···O12 2.25 Å; hydrogen bond O8-H···N5 2.13 Å,0.162
3,C3-C4-N5-H22 -169°; C3-C4-B6-O7 115°; C4-B6-O7-H24 8°; C4-B6-O8-H25 -12°; C4-C9-C10-C11 -134°; C1 on N2 equatorial; N5 on C4 axial; B6 on C4 equatorial; C10 on C9 axial; Br16 on C15 equatorial; hydrogen bond O7-H···O12 1.87 Å; hydrogen bond O8-H···N5 2.28 Å,0.283
4,C3-C4-N5-H22 57°; C3-C4-B6-O7 150°; C4-B6-O7-H24 -13°; C4-B6-O8-H25 -174°; C4-C9-C10-C11 -134°; C1 on N2 axial; N5 on C4 axial; B6 on C4 equatorial; C10 on C9 axial; Br16 on C15 equatorial; hydrogen bond O7-H···O12 1.88 Å,0.489

### CN1C[C@@](N)(B(O)O)[C@@H](C[C@H](O)S)C[C@@H]1Br

conformer,shape,relative energy (eV)
1,C3-C4-N5-H22 -61°; C3-C4-B6-O7 8°; C4-B6-O7-H24 -178°; C4-B6-O8-H25 0°; C4-C9-C10-C11 -63°; C1 on N2 equatorial; N5 on C4 equatorial; B6 on C4 axial; C10 on C9 equatorial; Br16 on C15 axial; hydrogen bond O8-H···O12 1.84 Å; hydrogen bond O12-H···N5 1.74 Å,0.000
2,C3-C4-N5-H22 159°; C3-C4-B6-O7 32°; C4-B6-O7-H24 -2°; C4-B6-O8-H25 180°; C4-C9-C10-C11 -176°; C1 on N2 equatorial; N5 on C4 equatorial; B6 on C4 axial; C10 on C9 equatorial; Br16 on C15 axial; hydrogen bond O7-H···N2 2.01 Å,0.237
3,C3-C4-N5-H22 -41°; C3-C4-B6-O7 36°; C4-B6-O7-H24 -1°; C4-B6-O8-H25 177°; C4-C9-C10-C11 73°; C1 on N2 equatorial; N5 on C4 equatorial; B6 on C4 axial; C10 on C9 equatorial; Br16 on C15 axial; hydrogen bond O7-H···N2 1.97 Å; hydrogen bond O12-H···O8 2.20 Å,0.347
4,C3-C4-N5-H22 58°; C3-C4-B6-O7 89°; C4-B6-O7-H24 -179°; C4-B6-O8-H25 176°; C4-C9-C10-C11 58°; C1 on N2 equatorial; N5 on C4 equatorial; B6 on C4 axial; C10 on C9 equatorial; Br16 on C15 axial,0.511
5,C3-C4-N5-H22 -56°; C3-C4-B6-O7 115°; C4-B6-O7-H24 -179°; C4-B6-O8-H25 -179°; C4-C9-C10-C11 -169°; C1 on N2 equatorial; N5 on C4 equatorial; B6 on C4 axial; C10 on C9 equatorial; Br16 on C15 axial,0.559

### CN1C[C@@](N)(B(O)O)[C@@H](C[C@H](O)S)C[C@H]1Br

conformer,shape,relative energy (eV)
1,C3-C4-N5-H22 -63°; C3-C4-B6-O7 -149°; C4-B6-O7-H24 3°; C4-B6-O8-H25 180°; C4-C9-C10-C11 -93°; C1 on N2 equatorial; N5 on C4 axial; B6 on C4 equatorial; C10 on C9 axial; Br16 on C15 axial; hydrogen bond O7-H···N5 2.19 Å,0.000
2,C3-C4-N5-H22 -83°; C3-C4-B6-O7 -150°; C4-B6-O7-H24 -180°; C4-B6-O8-H25 -1°; C4-C9-C10-C11 -146°; C1 on N2 equatorial; N5 on C4 equatorial; B6 on C4 axial; C10 on C9 equatorial; Br16 on C15 equatorial; hydrogen bond O8-H···N2 1.92 Å,0.068
3,C3-C4-N5-H22 -87°; C3-C4-B6-O7 31°; C4-B6-O7-H24 -1°; C4-B6-O8-H25 180°; C4-C9-C10-C11 -129°; C1 on N2 equatorial; N5 on C4 equatorial; B6 on C4 axial; C10 on C9 equatorial; Br16 on C15 equatorial; hydrogen bond O7-H···N2 1.92 Å,0.136
4,C3-C4-N5-H22 -58°; C3-C4-B6-O7 137°; C4-B6-O7-H24 -179°; C4-B6-O8-H25 -179°; C4-C9-C10-C11 -150°,0.298
5,C3-C4-N5-H22 -76°; C3-C4-B6-O7 43°; C4-B6-O7-H24 177°; C4-B6-O8-H25 -178°; C4-C9-C10-C11 -66°,0.353